Conformers of CCCOC(=O)CON=O, computed (isolated molecules, atoms numbered as in the SMILES, hydrogens last, from a machine-learned potential, ±0.1 kcal/mol)

conformer: shape | relative energy (kcal/mol)
- 1: C1-C2-C3-O4 63°; C2-C3-O4-C5 -177°; C3-O4-C5-O6 -1°; O4-C5-C7-O8 170°; C5-C7-O8-N9 80° | 0.00
- 2: C1-C2-C3-O4 -179°; C2-C3-O4-C5 179°; C3-O4-C5-O6 1°; O4-C5-C7-O8 -170°; C5-C7-O8-N9 -78° | 0.10
- 3: C1-C2-C3-O4 63°; C2-C3-O4-C5 -178°; C3-O4-C5-O6 0°; O4-C5-C7-O8 17°; C5-C7-O8-N9 -86° | 0.19
- 4: C1-C2-C3-O4 64°; C2-C3-O4-C5 -102°; C3-O4-C5-O6 -2°; O4-C5-C7-O8 173°; C5-C7-O8-N9 77° | 0.30
- 5: C1-C2-C3-O4 64°; C2-C3-O4-C5 -104°; C3-O4-C5-O6 1°; O4-C5-C7-O8 -170°; C5-C7-O8-N9 -79° | 0.35